Bond dissociation enthalpies of N#CC1CCCNC1, calculated (isolated molecules, 298.15 K, machine-learned potential, ±0.5 kcal/mol)

bond: radicals formed | bond dissociation enthalpy (kcal/mol)
C-H: N#C[C]1CCCNC1 + hydrogen atom, [H] | 91.7
C-H: N#CC1CC[CH]NC1 + hydrogen atom, [H] | 92.4
C-H: N#CC1[CH]NCCC1 + hydrogen atom, [H] | 92.6
N-H: N#CC1CCC[N]C1 + hydrogen atom, [H] | 96.4
C-H: N#CC1[CH]CCNC1 + hydrogen atom, [H] | 100.1
C-H: N#CC1C[CH]CNC1 + hydrogen atom, [H] | 100.1
C-C: [C]#N + [CH]1CCCNC1 | 121.5